Molecules relaxed and distorted, calculated positions (Å). Atoms in the order of the SMILES, hydrogens last

O=CCN(C=O)Cc1ccc([N+](=O)[O-])cc1:

Relaxed:
26
positions
O -2.521 0.995 -2.809
C -1.391 1.408 -2.844
C -0.189 0.622 -2.375
N -0.518 -0.697 -1.906
C -0.364 -1.749 -2.756
O 0.108 -1.670 -3.870
C -1.201 -0.841 -0.639
C -0.356 -0.399 0.533
C -0.917 0.378 1.544
C -0.161 0.771 2.641
C 1.164 0.375 2.701
N 1.976 0.791 3.853
O 3.141 0.424 3.885
O 1.435 1.477 4.707
C 1.756 -0.392 1.708
C 0.984 -0.776 0.623
H -1.161 2.418 -3.225
H 0.315 1.195 -1.591
H 0.503 0.526 -3.213
H -0.700 -2.698 -2.314
H -2.137 -0.278 -0.655
H -1.460 -1.895 -0.528
H -1.953 0.682 1.472
H -0.575 1.374 3.433
H 2.793 -0.674 1.798
H 1.427 -1.366 -0.169

403 meV higher:
26
positions
O -2.533 0.993 -2.796
C -1.401 1.412 -2.835
C -0.232 0.654 -2.341
N -0.539 -0.685 -1.881
C -0.353 -1.717 -2.785
O 0.115 -1.686 -3.888
C -1.208 -0.836 -0.625
C -0.356 -0.375 0.532
C -0.906 0.376 1.535
C -0.162 0.772 2.634
C 1.194 0.400 2.709
N 1.952 0.811 3.839
O 3.140 0.390 3.852
O 1.439 1.491 4.752
C 1.752 -0.408 1.718
C 0.995 -0.765 0.608
H -1.144 2.423 -3.239
H 0.312 1.227 -1.600
H 0.514 0.535 -3.222
H -0.679 -2.715 -2.311
H -2.160 -0.292 -0.655
H -1.438 -1.893 -0.510
H -1.960 0.658 1.470
H -0.567 1.371 3.453
H 2.786 -0.690 1.807
H 1.453 -1.390 -0.214

NCCC(=O)/C=C(/O)C=O:

2361 meV higher:
19
positions
N 1.395 2.420 0.787
C 2.193 1.345 0.475
C 1.502 0.461 -0.568
C 0.130 -0.148 0.039
O -0.203 -0.012 1.233
C -0.678 -0.861 -0.999
C -1.827 -1.498 -0.788
O -2.532 -2.096 -1.652
C -2.546 -1.538 0.607
O -3.562 -2.159 0.646
H 2.094 3.177 1.459
H 0.698 2.185 1.452
H 3.158 1.568 0.081
H 2.471 0.612 1.461
H 1.221 1.087 -1.299
H 2.021 -0.337 -0.896
H -0.261 -0.870 -1.980
H -3.235 -2.467 -1.339
H -2.117 -0.991 1.434

Relaxed:
19
positions
N 1.453 2.484 0.877
C 2.205 1.282 0.527
C 1.446 0.477 -0.507
C 0.157 -0.106 0.023
O -0.166 0.022 1.193
C -0.646 -0.833 -0.979
C -1.818 -1.461 -0.751
O -2.460 -2.091 -1.742
C -2.533 -1.547 0.556
O -3.582 -2.158 0.592
H 2.033 3.116 1.411
H 0.676 2.224 1.472
H 3.157 1.592 0.095
H 2.426 0.642 1.387
H 1.208 1.103 -1.371
H 2.053 -0.356 -0.878
H -0.259 -0.864 -1.989
H -3.263 -2.464 -1.338
H -2.087 -1.061 1.423

N#CCC(=O)C(=O)CF:

531 meV higher:
13
positions
N -2.265 -1.380 -2.829
C -1.587 -0.660 -2.233
C -0.729 0.253 -1.489
C -0.269 -0.339 -0.172
O -0.577 -1.427 0.241
C 0.653 0.563 0.652
O 0.970 1.651 0.246
C 1.107 -0.024 1.967
F 1.916 0.861 2.618
H 0.323 0.573 -2.199
H -1.250 1.190 -1.289
H 0.237 -0.254 2.584
H 1.647 -0.954 1.783

Relaxed:
13
positions
N -2.265 -1.380 -2.829
C -1.587 -0.660 -2.233
C -0.729 0.253 -1.489
C -0.269 -0.339 -0.172
O -0.577 -1.427 0.241
C 0.653 0.563 0.652
O 0.970 1.651 0.246
C 1.107 -0.024 1.967
F 1.916 0.861 2.618
H 0.148 0.519 -2.080
H -1.250 1.190 -1.289
H 0.237 -0.254 2.584
H 1.647 -0.954 1.783

CCCOOC:

Relaxed:
16
positions
C -0.289 -1.390 -1.208
C 0.333 -1.267 0.176
C -0.578 -0.569 1.167
O -0.882 0.769 0.802
O 0.343 1.523 1.036
C 0.527 2.295 -0.129
H 0.399 -1.862 -1.908
H -0.557 -0.412 -1.602
H -1.198 -1.992 -1.173
H 1.276 -0.723 0.127
H 0.563 -2.258 0.574
H -0.154 -0.574 2.172
H -1.560 -1.046 1.198
H -0.342 2.925 -0.318
H 0.724 1.664 -0.996
H 1.393 2.919 0.082

8299 meV higher:
16
positions
C -0.201 -1.476 -1.312
C 0.358 -1.152 0.057
C -0.474 -0.526 1.263
O -0.698 0.706 0.869
O 0.316 1.423 1.164
C 0.638 2.281 -0.051
H 0.330 -1.779 -1.951
H -0.650 -0.369 -1.700
H -1.276 -2.095 -1.146
H 1.246 -0.725 0.016
H 0.557 -2.080 0.629
H -0.257 -0.457 2.156
H -1.762 -0.998 1.142
H -0.460 2.800 -0.327
H 0.894 1.612 -1.014
H 1.232 2.834 -0.023

N#CCC(=O)CCC(=O)CN:

7661 meV higher:
21
positions
N 2.046 -3.275 -2.421
C 2.247 -2.381 -1.994
C 2.391 -1.183 -1.177
C 0.871 -0.234 -1.484
O 1.220 1.145 -1.560
C -0.271 -0.988 -1.270
C -1.318 0.020 -0.459
C -0.759 0.348 0.876
O 0.306 0.112 1.271
C -1.527 1.606 1.578
N -1.136 1.893 2.891
H 2.375 -1.200 -0.103
H 3.157 -0.619 -1.614
H -0.722 -1.226 -2.096
H -0.101 -1.764 -0.471
H -2.178 -0.506 -0.231
H -1.527 0.895 -1.116
H -2.649 1.002 1.712
H -1.837 2.289 1.039
H -0.804 0.982 3.479
H -0.037 2.246 2.760

Relaxed:
21
positions
N 2.046 -3.399 -2.345
C 2.183 -2.364 -1.848
C 2.306 -1.046 -1.236
C 1.037 -0.213 -1.389
O 1.110 0.952 -1.695
C -0.282 -0.901 -1.118
C -1.253 0.056 -0.455
C -0.721 0.523 0.883
O 0.341 0.125 1.314
C -1.570 1.522 1.647
N -1.050 1.953 2.925
H 2.472 -1.167 -0.164
H 3.143 -0.501 -1.665
H -0.674 -1.248 -2.076
H -0.116 -1.782 -0.500
H -2.226 -0.413 -0.301
H -1.419 0.934 -1.081
H -2.564 1.087 1.780
H -1.713 2.389 0.997
H -0.925 1.151 3.529
H -0.125 2.342 2.798

C#Cc1cc(C=C)on1:

1969 meV higher:
14
positions
C 1.734 1.651 -3.346
C 1.251 1.151 -2.291
C 0.853 0.626 -1.056
C -0.397 0.124 -0.751
C -0.381 -0.367 0.597
C -1.324 -0.960 1.487
C -1.028 -1.114 2.688
O 0.906 0.028 1.159
N 1.556 0.598 0.114
H 2.038 1.922 -4.291
H -1.321 0.028 -1.493
H -2.344 -1.135 0.998
H -0.147 -0.925 3.243
H -1.985 -1.520 3.356

Relaxed:
14
positions
C 1.771 1.558 -3.328
C 1.384 1.135 -2.269
C 0.886 0.619 -1.040
C -0.396 0.060 -0.787
C -0.349 -0.273 0.529
C -1.322 -0.884 1.412
C -1.099 -1.137 2.704
O 0.856 0.056 1.034
N 1.638 0.620 0.041
H 2.126 1.936 -4.255
H -1.209 -0.066 -1.479
H -2.269 -1.134 0.953
H -0.156 -0.890 3.169
H -1.863 -1.597 3.314